## Conformers of C=C[C@@]1(C(C)=O)COC[C@@](C[C@@H]2CCCO2)(C(C)(C)O)C1 (computed, isolated molecules, atoms numbered as in the SMILES, hydrogens last, machine-learned potential, ±0.4 kJ/mol)

conformer: shape | relative energy (kJ/mol)
- 1: C1-C2-C3-C4 106°; C2-C3-C4-C5 94°; C9-C10-C11-C12 62°; C10-C11-C12-C13 -165°; C9-C10-C17-C18 63°; C2 on C3 equatorial; C4 on C3 axial; C11 on C10 axial; C17 on C10 equatorial; hydrogen bond O20-H···O16 1.80 Å | 0.0
- 2: C1-C2-C3-C4 115°; C2-C3-C4-C5 -72°; C9-C10-C11-C12 70°; C10-C11-C12-C13 -166°; C9-C10-C17-C18 80°; C2 on C3 equatorial; C4 on C3 axial; C11 on C10 axial; C17 on C10 equatorial; hydrogen bond O20-H···O16 1.86 Å | 9.3
- 3: C1-C2-C3-C4 15°; C2-C3-C4-C5 92°; C9-C10-C11-C12 -47°; C10-C11-C12-C13 -168°; C9-C10-C17-C18 -174°; hydrogen bond O20-H···O8 2.06 Å | 19.7
- 4: C1-C2-C3-C4 -115°; C2-C3-C4-C5 104°; C9-C10-C11-C12 71°; C10-C11-C12-C13 -70°; C9-C10-C17-C18 -169°; C2 on C3 equatorial; C4 on C3 axial; C11 on C10 axial; C17 on C10 equatorial | 20.4
- 5: C1-C2-C3-C4 115°; C2-C3-C4-C5 -68°; C9-C10-C11-C12 32°; C10-C11-C12-C13 -87°; C9-C10-C17-C18 167°; C2 on C3 equatorial; C4 on C3 axial; C11 on C10 axial; C17 on C10 equatorial | 25.6